# Conformers of O=C=C(CF)Cc1ccco1 (computed, isolated molecules, atoms numbered as in the SMILES, hydrogens last, from a machine-learned potential, ±0.004 eV)

conformer: shape | relative energy (eV)
- 1: C2-C3-C4-F5 -109°; C2-C3-C6-C7 -121°; C3-C6-C7-C8 -109° | 0.000
- 2: C2-C3-C4-F5 -106°; C2-C3-C6-C7 -110°; C3-C6-C7-C8 19° | 0.024
- 3: C2-C3-C4-F5 108°; C2-C3-C6-C7 5°; C3-C6-C7-C8 -110° | 0.030
- 4: C2-C3-C4-F5 107°; C2-C3-C6-C7 106°; C3-C6-C7-C8 -111° | 0.033